Computed reaction energies (gas phase, 298.15 K, ±0.8 kcal/mol):

| reaction | type | reaction enthalpy (kcal/mol) | ΔG (kcal/mol) | log10 K |
| --- | --- | --- | --- | --- |
| O=C(Cc1ccco1)OO[N+](=O)[O-] + nitric acid, O[N+](=O)[O-] ⇌ O=C(Cc1ccc([N+](=O)[O-])o1)OO[N+](=O)[O-] + water, O | nitration of the aromatic ring with nitric acid | -24.6 | -22.9 | 16.8 |
| O=C(Cc1ccco1)OO[N+](=O)[O-] + chlorine, ClCl ⇌ O=C(OO[N+](=O)[O-])C(Cl)c1ccco1 + hydrogen chloride, Cl | chlorination of a saturated carbon | -22.1 | -21.5 | 15.8 |